Proton affinities of CN(CN)c1nncs1, calculated (isolated molecules, 298.15 K, from a machine-learned potential, ±2 kJ/mol)

ion formed: atom | proton affinity (kJ/mol)
CN(CN)c1[nH+]ncs1: N | 963.3
CN(CN)c1n[nH+]cs1: N | 946.3
CN(C[NH3+])c1nncs1: N | 934.1
C[NH+](CN)c1nncs1: N | 879.6